Conformers (calculated, gas phase, atoms numbered as in the SMILES, hydrogens last, from a machine-learned potential, ±0.004 eV):

O=C(O)c1cccc(/C=C/[SiH3])c1:

conformer	shape	energy above the lowest (eV)
1	O1-C2-O3-H13 0°; O1-C2-C4-C5 -180°; C7-C8-C9-C10 -178°	0.000
2	O1-C2-O3-H13 0°; O1-C2-C4-C5 0°; C7-C8-C9-C10 175°	0.002
3	O1-C2-O3-H13 0°; O1-C2-C4-C5 180°; C7-C8-C9-C10 -8°	0.002
4	O1-C2-O3-H13 -172°; O1-C2-C4-C5 -159°; C7-C8-C9-C10 178°	0.264
5	O1-C2-O3-H13 -173°; O1-C2-C4-C5 -160°; C7-C8-C9-C10 -5°	0.265

O=C(O)c1cccc(/C=C\[SiH3])c1:

conformer	shape	energy above the lowest (eV)
1	O1-C2-O3-H13 0°; O1-C2-C4-C5 -180°; C7-C8-C9-C10 145°	0.000
2	O1-C2-O3-H13 0°; O1-C2-C4-C5 -1°; C7-C8-C9-C10 -35°	0.002
3	O1-C2-O3-H13 172°; O1-C2-C4-C5 -21°; C7-C8-C9-C10 -146°	0.240
4	O1-C2-O3-H13 -173°; O1-C2-C4-C5 -158°; C7-C8-C9-C10 -35°	0.261
5	O1-C2-O3-H13 173°; O1-C2-C4-C5 161°; C7-C8-C9-C10 -35°	0.265